Tautomeric equilibria, computed (gas phase, 298.15 K, from a machine-learned potential, ±0.4 kcal/mol)

{"tautomer_a": "CSC=C(C)O", "tautomer_b": "CSCC(C)=O", "delta_h_a_to_b_kcal_per_mol": -5.9, "delta_g_a_to_b_kcal_per_mol": -6.4, "b_at_equilibrium": ">99"}
{"tautomer_a": "CSC=C(C)O", "tautomer_b": "C=C(O)CSC", "delta_h_a_to_b_kcal_per_mol": 4.4, "delta_g_a_to_b_kcal_per_mol": 4.8, "b_at_equilibrium": "<1"}
{"tautomer_a": "CSCC(O)=CC(F)F", "tautomer_b": "CSC=C(O)CC(F)F", "delta_h_a_to_b_kcal_per_mol": -2.9, "delta_g_a_to_b_kcal_per_mol": -3.0, "b_at_equilibrium": ">99"}
{"tautomer_a": "CSCC(O)=CC(F)F", "tautomer_b": "CSCC(=O)CC(F)F", "delta_h_a_to_b_kcal_per_mol": -8.5, "delta_g_a_to_b_kcal_per_mol": -8.6, "b_at_equilibrium": ">99"}
{"tautomer_a": "N#CC=C(O)CB(O)O", "tautomer_b": "N#CCC(O)=CB(O)O", "delta_h_a_to_b_kcal_per_mol": 1.6, "delta_g_a_to_b_kcal_per_mol": 1.7, "b_at_equilibrium": 6}
{"tautomer_a": "N#CC=C(O)CB(O)O", "tautomer_b": "N#CCC(=O)CB(O)O", "delta_h_a_to_b_kcal_per_mol": -3.8, "delta_g_a_to_b_kcal_per_mol": -4.1, "b_at_equilibrium": ">99"}
{"tautomer_a": "NC(=O)CC(O)=CCF", "tautomer_b": "NC(=O)CC(=O)CCF", "delta_h_a_to_b_kcal_per_mol": -8.1, "delta_g_a_to_b_kcal_per_mol": -8.4, "b_at_equilibrium": ">99"}
{"tautomer_a": "NC(=O)CC(O)=CCF", "tautomer_b": "NC(=O)C=C(O)CCF", "delta_h_a_to_b_kcal_per_mol": -9.9, "delta_g_a_to_b_kcal_per_mol": -9.3, "b_at_equilibrium": ">99"}
{"tautomer_a": "NC(=O)CC(O)=CCF", "tautomer_b": "N=C(O)CC(=O)CCF", "delta_h_a_to_b_kcal_per_mol": 4.6, "delta_g_a_to_b_kcal_per_mol": 4.9, "b_at_equilibrium": "<1"}
{"tautomer_a": "NC(=O)CC(O)=CCF", "tautomer_b": "N=C(O)C=C(O)CCF", "delta_h_a_to_b_kcal_per_mol": 7.2, "delta_g_a_to_b_kcal_per_mol": 7.9, "b_at_equilibrium": "<1"}
{"tautomer_a": "NC(=O)CC(O)=CCO", "tautomer_b": "NC(O)=CC(O)=CCO", "delta_h_a_to_b_kcal_per_mol": 16.4, "delta_g_a_to_b_kcal_per_mol": 16.8, "b_at_equilibrium": "<1"}
{"tautomer_a": "NC(=O)CC(O)=CCO", "tautomer_b": "N=C(O)CC(O)=CCO", "delta_h_a_to_b_kcal_per_mol": 13.3, "delta_g_a_to_b_kcal_per_mol": 13.0, "b_at_equilibrium": "<1"}
{"tautomer_a": "NC(=O)CC(O)=CCO", "tautomer_b": "NC(O)=CC(=O)CCO", "delta_h_a_to_b_kcal_per_mol": -3.6, "delta_g_a_to_b_kcal_per_mol": -3.6, "b_at_equilibrium": ">99"}
{"tautomer_a": "NC(=O)CC(O)=CCO", "tautomer_b": "NC(=O)C=C(O)CCO", "delta_h_a_to_b_kcal_per_mol": -10.0, "delta_g_a_to_b_kcal_per_mol": -9.8, "b_at_equilibrium": ">99"}
{"tautomer_a": "NCC(O)=CCCO", "tautomer_b": "N=CC(O)CCCO", "delta_h_a_to_b_kcal_per_mol": -0.3, "delta_g_a_to_b_kcal_per_mol": -0.5, "b_at_equilibrium": 70}
{"tautomer_a": "NCC(O)=CCCO", "tautomer_b": "NCC(=O)CCCO", "delta_h_a_to_b_kcal_per_mol": -9.1, "delta_g_a_to_b_kcal_per_mol": -9.7, "b_at_equilibrium": ">99"}
{"tautomer_a": "NCC(O)=CCCO", "tautomer_b": "NC=C(O)CCCO", "delta_h_a_to_b_kcal_per_mol": -2.4, "delta_g_a_to_b_kcal_per_mol": -1.9, "b_at_equilibrium": 96}